Calculated bond lengths and angles of C#C[C@@](O)(C#N)CBr (gas phase, atoms numbered as in the SMILES, hydrogens last):

| bond | length (Å) |
| --- | --- |
| C1#C2 | 1.203 |
| C2-C3 | 1.467 |
| C3-O4 | 1.404 |
| C3-C5 | 1.487 |
| C5#N6 | 1.156 |
| C3-C7 | 1.534 |
| C7-Br8 | 1.936 |

| angle | value (degrees) |
| --- | --- |
| C1-C2-C3 | 177.0 |
| C2-C3-O4 | 108.1 |
| C2-C3-C5 | 109.1 |
| C2-C3-C7 | 107.4 |
| O4-C3-C5 | 110.6 |
| O4-C3-C7 | 111.9 |
| C5-C3-C7 | 109.6 |
| C3-C5-N6 | 178.8 |
| C3-C7-Br8 | 110.7 |